# Enthalpies of homolysis (computed, isolated molecules, 298.15 K, from a machine-learned potential, ±0.02 eV)

## C=C(C=Cc1ccc(C)cc1)CO

bond: radicals formed; enthalpy of homolysis (eV)
- C-C: C=[C]CO + [CH]=Cc1ccc(C)cc1; 4.990
- C-C: [CH]=CC(=C)CO + Cc1cc[c]cc1; 5.090
- C-C: C=C(C=Cc1cc[c]cc1)CO + [CH3]; 4.487
- C-C: C=[C]C=Cc1ccc(C)cc1 + [CH2]O; 3.623
- C-O: [CH2]C(=C)C=Cc1ccc(C)cc1 + [OH]; 3.569
- C-H: [CH]=C(C=Cc1ccc(C)cc1)CO + [H]; 4.892
- C-H: C=C([C]=Cc1ccc(C)cc1)CO + [H]; 4.453
- C-H: C=C(C=[C]c1ccc(C)cc1)CO + [H]; 4.510
- C-H: C=C(C=Cc1[c]cc(C)cc1)CO + [H]; 4.897
- C-H: C=C(C=Cc1c[c]c(C)cc1)CO + [H]; 4.878
- C-H: [CH2]c1ccc(C=CC(=C)CO)cc1 + [H]; 3.792
- C-H: C=C([CH]O)C=Cc1ccc(C)cc1 + [H]; 3.629
- O-H: C=C(C=Cc1ccc(C)cc1)C[O] + [H]; 4.559

## O=C(OCCO)c1cccc(C2CC2)c1

- C-O: O=[C]c1cccc(C2CC2)c1 + [O]CCO; 4.339
- C-O: [O]C(=O)c1cccc(C2CC2)c1 + [CH2]CO; 3.904
- C-C: [CH2]OC(=O)c1cccc(C2CC2)c1 + [CH2]O; 3.766
- C-O: [CH2]COC(=O)c1cccc(C2CC2)c1 + [OH]; 4.138
- C-C: O=[C]OCCO + [c]1cccc(C2CC2)c1; 4.681
- C-C: O=C(OCCO)c1c[c]ccc1 + [CH]1CC1; 4.903
- C-H: O=C(O[CH]CO)c1cccc(C2CC2)c1 + [H]; 4.284
- C-H: O=C(OC[CH]O)c1cccc(C2CC2)c1 + [H]; 3.955
- O-H: [O]CCOC(=O)c1cccc(C2CC2)c1 + [H]; 4.619
- C-H: O=C(OCCO)c1[c]ccc(C2CC2)c1 + [H]; 4.931
- C-H: O=C(OCCO)c1c[c]cc(C2CC2)c1 + [H]; 4.894
- C-H: O=C(OCCO)c1cc[c]c(C2CC2)c1 + [H]; 4.875
- C-H: O=C(OCCO)c1cccc([C]2CC2)c1 + [H]; 4.244
- C-H: O=C(OCCO)c1cccc(C2[CH]C2)c1 + [H]; 4.741
- C-H: O=C(OCCO)c1[c]c(C2CC2)ccc1 + [H]; 4.954

## CP(C)C(=O)CC(=O)CC(=O)O

- C-P: [CH3] + C[P]C(=O)CC(=O)CC(=O)O; 3.229
- C-P: C[P]C + O=[C]CC(=O)CC(=O)O; 2.870
- C-C: CP(C)[C]=O + [CH2]C(=O)CC(=O)O; 3.135
- C-C: [CH2]C(=O)P(C)C + O=[C]CC(=O)O; 3.482
- C-C: CP(C)C(=O)C[C]=O + [CH2]C(=O)O; 3.538
- C-C: [CH2]C(=O)CC(=O)P(C)C + O=[C]O; 3.737
- C-O: CP(C)C(=O)CC(=O)C[C]=O + [OH]; 4.759
- C-H: [CH2]P(C)C(=O)CC(=O)CC(=O)O + [H]; 4.264
- C-H: CP(C)C(=O)[CH]C(=O)CC(=O)O + [H]; 4.001
- C-H: CP(C)C(=O)CC(=O)[CH]C(=O)O + [H]; 4.067
- O-H: CP(C)C(=O)CC(=O)CC([O])=O + [H]; 4.817

## CS(=O)(=O)c1cc(Cl)no1

- C-S: [CH3] + O=[S](=O)c1cc(Cl)no1; 3.161
- C-S: C[S](=O)=O + Clc1c[c]on1; 3.447
- C-Cl: CS(=O)(=O)c1c[c]no1 + [Cl]; 4.155
- C-H: [CH2]S(=O)(=O)c1cc(Cl)no1 + [H]; 4.464
- C-H: CS(=O)(=O)c1[c]c(Cl)no1 + [H]; 5.386